Heats of reaction, calculated (gas phase, 298.15 K, machine-learned potential, ±0.05 eV)

reaction,ΔH (eV)
O=S(=O)(NC(F)(F)NS(=O)(=O)C12CCCC1NCC2)c1nnon1 + ClCl = O=S(=O)(NC(F)(F)NS(=O)(=O)C12CCNC1CC(Cl)C2)c1nnon1 + Cl,-1.187
O=S(=O)(NC(F)(F)NS(=O)(=O)C12CCCC1NCC2)c1nnon1 + ClCl = O=S(=O)(NC(F)(F)NS(=O)(=O)C12CCNC1C(Cl)CC2)c1nnon1 + Cl,-1.197